# Enthalpies of isomers, calculated (gas phase, 298.15 K)

## C4H5NS (±0.16 kcal/mol)

isomer        relative enthalpy (kcal/mol)
C/C(S)=C/C#N  0.0
C/C(S)=C\C#N  1.4

## C14H13NO2 (±0.7 kcal/mol)

isomer                                   relative enthalpy (kcal/mol)
COC(=O)c1cccc(-c2ccc(N)cc2)c1            0.0
C#CC[C@@H]1C(=O)NC(=O)[C@H]1c1ccc(C)cc1  25.8
CC(=O)Oc1ccc(-c2ccc(N)cc2)cc1            0.8
CC(=O)Oc1ccc2ccc(C3CC3)cc2n1             17.7
COc1ccc(-c2ccc(C(N)=O)cc2)cc1            4.9
COC(=O)c1cccc(Cc2ccncc2)c1               9.0

## C13H19NSi (±0.2 kcal/mol)

isomer                                   relative enthalpy (kcal/mol)
C[Si](C)(C)[C@@H]1C[C@@H]1/C=C\c1ccncc1  2.7
C[Si](C)(C)[C@@H]1C[C@H]1/C=C/c1ccncc1   0.0
C[Si](C)(C)[C@@H]1C[C@H]1/C=C\c1ccncc1   1.4
C[Si](C)(C)[C@@H]1C[C@@H]1/C=C/c1ccncc1  1.4

## C11H15NO2 (±0.6 kcal/mol)

isomer                      relative enthalpy (kcal/mol)
CC(=O)Oc1cnccc1C(C)(C)C     0.0
CC(C)(C)/C=N/C(=O)Cc1ccco1  22.4